Isomers of C9H8BrCl, computed (gas phase, 298.15 K, ±0.9 kJ/mol)

isomer,ΔH relative to the lowest isomer listed (kJ/mol)
ClC/C=C\c1cccc(Br)c1,5.6
ClC/C=C/c1cccc(Br)c1,0.0